## Enthalpies of isomers, computed (gas phase, 298.15 K, ±1.2 kJ/mol)

### C17H27BrN2O2

isomer: ΔH relative to the lowest isomer listed (kJ/mol)
CC(C)[C@H]1CCO[C@](Br)(C(C)C)C[C@H](C(=O)c2cnc[nH]2)C1: 10
CC(C)[C@H]1CCO[C@@](Br)(C(C)C)C[C@H](C(=O)c2cnc[nH]2)C1: 8
CC(C)[C@H]1CCO[C@](Br)(C(C)C)C[C@@H](C(=O)c2cnc[nH]2)C1: 8
CC(C)[C@H]1CCO[C@@](Br)(C(C)C)C[C@@H](C(=O)c2cnc[nH]2)C1: 0

### C10H16O2S

O=C[C@H]1C[C@H]2CCCS[C@H]2CCO1: 5
O=C[C@H]1C[C@@H]2CCCS[C@@H]2CCO1: 2
O=C[C@H]1C[C@H]2CCCS[C@@H]2CCO1: 1
O=C[C@H]1C[C@@H]2CCCS[C@H]2CCO1: 0